Computed electron affinities of radicals (isolated molecules, 298.15 K, machine-learned potential, ±0.6 kcal/mol):

{"radical": "[CH2]C(=O)Nc1ccc(OC(C)=O)c(C(C)(C)C)c1", "anion": "[CH2-]C(=O)Nc1ccc(OC(C)=O)c(C(C)(C)C)c1", "electron_affinity_kcal_per_mol": 46.1}
{"radical": "CC(=O)[N]c1ccc(OC(C)=O)c(C(C)(C)C)c1", "anion": "CC(=O)[N-]c1ccc(OC(C)=O)c(C(C)(C)C)c1", "electron_affinity_kcal_per_mol": 64.1}
{"radical": "[CH2]C(=O)Oc1ccc(NC(C)=O)cc1C(C)(C)C", "anion": "[CH2-]C(=O)Oc1ccc(NC(C)=O)cc1C(C)(C)C", "electron_affinity_kcal_per_mol": 55.8}
{"radical": "CC(=O)N(C)c1ccc(C([O])c2cnn[nH]2)cc1[Si](C)(C)C", "anion": "CC(=O)N(C)c1ccc(C([O-])c2cnn[nH]2)cc1[Si](C)(C)C", "electron_affinity_kcal_per_mol": 80.6}
{"radical": "CC(=O)N(C)c1ccc(C(O)C2=CN=N[N]2)cc1[Si](C)(C)C", "anion": "CC(=O)N(C)c1ccc(C(O)c2cnn[n-]2)cc1[Si](C)(C)C", "electron_affinity_kcal_per_mol": 91.4}
{"radical": "[CH2]C(=O)Nc1cc(Br)ccn1", "anion": "[CH2-]C(=O)Nc1cc(Br)ccn1", "electron_affinity_kcal_per_mol": 51.4}
{"radical": "CC(=O)[N]c1cc(Br)ccn1", "anion": "CC(=O)[N-]c1cc(Br)ccn1", "electron_affinity_kcal_per_mol": 74.1}
{"radical": "CC(C)(C)[CH]C(=O)NCCO", "anion": "CC(C)(C)[CH-]C(=O)NCCO", "electron_affinity_kcal_per_mol": 45.4}
{"radical": "CC(C)(C)CC(=O)[N]CCO", "anion": "CC(C)(C)CC(=O)[N-]CCO", "electron_affinity_kcal_per_mol": 72.4}
{"radical": "CC(C)(C)CC(=O)NCC[O]", "anion": "CC(C)(C)CC(=O)NCC[O-]", "electron_affinity_kcal_per_mol": 58.2}